Calculated torsional energies (isolated molecules, the rest relaxed at each angle, atoms numbered as in the SMILES, hydrogens last, from a machine-learned potential, ±0.1 kcal/mol)

CP(C)[C@@H]1C=CCC1

| C1-P2-C4-C5 angle (degrees) | relative energy (kcal/mol) |
| --- | --- |
| 0 | 3.1 |
| 30 | 0.7 |
| 60 | 1.1 |
| 90 | 4.2 |
| 120 | 5.0 |
| 150 | 1.4 |
| 180 | 0.9 |
| 210 | 2.9 |
| 240 | 3.7 |
| 270 | 0.6 |
| 300 | 0.4 |
| 330 | 2.7 |

[C-]#[N+]COC(C)=O

| C3-O4-C5-C6 angle (degrees) | relative energy (kcal/mol) |
| --- | --- |
| 0 | 9.2 |
| 30 | 10.1 |
| 60 | 10.0 |
| 90 | 10.6 |
| 120 | 9.3 |
| 150 | 2.7 |
| 180 | 0.0 |
| 210 | 2.7 |
| 240 | 9.3 |
| 270 | 10.6 |
| 300 | 10.0 |
| 330 | 10.1 |